Enthalpies of isomers, calculated (isolated molecules, 298.15 K, ±0.4 kcal/mol)

C7H11NO2S:

isomer                         ΔH relative to the lowest isomer listed (kcal/mol)
N[C@@](O)(CCO)c1cccs1          0.0
CSC[C@@](O)(C#N)CC(C)=O        4.8
CS[C@@](N)(O)Cc1ccco1          9.3
C=C(C)C[C@@](O)(C#N)[S@](C)=O  33.6

C13H13F3O2:

isomer                                   ΔH relative to the lowest isomer listed (kcal/mol)
CC[C@@H](O)/C=C/C(=O)c1ccc(C(F)(F)F)cc1  0.0
CC[C@@H](O)/C=C\C(=O)c1ccc(C(F)(F)F)cc1  0.0